Distorted molecules, calculated forces (eV/Å, ±0.009) and positions (Å). Atoms in the order of the SMILES, hydrogens last

C[S@@](=O)C(=O)C(=O)[C@@H]1CO1

Energy above the relaxed shape: 1.19 eV

atom Fx Fy Fz x y z
C1 0.01 0.00 -0.02 -1.67 1.79 0.08
S2 -0.21 0.05 0.06 -1.92 0.33 -0.94
O3 0.08 -0.04 -0.05 -1.07 0.44 -2.15
C4 -0.14 0.67 0.49 -0.96 -0.76 0.21
O5 -0.12 -0.03 0.03 -1.22 -0.92 1.37
C6 3.53 15.35 8.73 0.18 -1.49 -0.53
O7 -3.67 -16.60 -9.55 -0.02 -2.39 -1.05
C8 0.40 0.57 0.37 1.51 -0.85 -0.40
C9 0.04 -0.02 -0.07 1.99 -0.49 0.94
O10 0.05 0.04 0.00 1.45 0.50 0.07
H11 0.00 0.00 0.01 -2.10 1.59 1.06
H12 0.00 0.00 0.00 -2.19 2.60 -0.42
H13 0.00 -0.01 0.00 -0.60 1.98 0.14
H14 0.03 -0.01 -0.04 2.22 -1.05 -1.20
H15 -0.01 0.00 0.00 1.37 -0.73 1.80
H16 -0.01 0.02 0.02 3.05 -0.43 1.10

Bond to hydrogen, length, relaxed length, force on H away from its neighbour:
C1–H11 1.09 1.09 0.01
C1–H12 1.08 1.08 0.00
C1–H13 1.09 1.09 0.00
C8–H14 1.09 1.09 0.05
C9–H15 1.09 1.09 0.01
C9–H16 1.07 1.07 -0.01

CP(C)/C=C/C=C\C=C\P(C)C

Energy above the relaxed shape: 0.26 eV

atom Fx Fy Fz x y z
C1 0.03 0.01 0.03 -0.77 -1.10 -3.66
P2 -0.02 -0.01 -0.02 -0.61 0.60 -4.34
C3 0.02 0.00 0.00 -2.37 0.91 -4.80
C4 0.02 0.02 0.03 -0.53 1.58 -2.83
C5 0.00 0.00 0.01 -0.19 1.15 -1.60
C6 0.00 0.02 -0.02 -0.06 2.03 -0.46
C7 -0.01 -0.02 -0.01 0.26 1.67 0.80
C8 0.00 -0.03 0.02 0.56 0.33 1.24
C9 0.06 0.03 0.05 0.86 0.02 2.52
P10 -0.50 -0.14 0.12 1.23 -1.68 3.03
C11 -0.33 -0.04 -0.15 0.04 -1.83 4.43
C12 2.93 0.93 -2.99 2.67 -1.38 4.08
H13 0.00 -0.01 -0.02 -1.06 -1.76 -4.48
H14 -0.02 0.01 0.00 0.18 -1.44 -3.28
H15 0.00 0.00 -0.01 -1.52 -1.15 -2.87
H16 -0.01 0.00 -0.01 -2.61 0.32 -5.68
H17 0.00 0.01 0.00 -2.49 1.96 -5.06
H18 -0.01 0.00 0.01 -3.05 0.66 -3.99
H19 0.00 -0.01 0.00 -0.70 2.65 -2.97
H20 0.00 0.00 0.00 0.00 0.09 -1.45
H21 0.00 -0.02 0.00 -0.26 3.08 -0.66
H22 0.00 0.01 0.01 0.31 2.45 1.55
H23 0.01 0.01 -0.01 0.55 -0.47 0.51
H24 0.00 -0.01 -0.01 0.87 0.81 3.27
H25 0.01 -0.01 -0.01 0.26 -2.74 4.99
H26 0.02 0.00 -0.03 0.10 -0.97 5.11
H27 -0.04 -0.01 0.07 -0.97 -1.90 4.04
H28 -1.81 -0.56 1.42 3.57 -1.10 3.35
H29 0.00 -0.78 0.66 3.03 -2.26 4.56
H30 -0.34 0.61 0.86 2.61 -0.55 4.73

Bond to hydrogen, length, relaxed length, force on H away from its neighbour:
C1–H13 1.09 1.09 0.02
C1–H14 1.08 1.08 -0.02
C1–H15 1.09 1.09 -0.01
C3–H16 1.09 1.09 0.01
C3–H17 1.09 1.09 0.01
C3–H18 1.09 1.09 0.01
C4–H19 1.09 1.09 -0.01
C5–H20 1.09 1.09 0.00
C6–H21 1.09 1.09 -0.02
C7–H22 1.08 1.08 0.01
C8–H23 1.08 1.08 0.00
C9–H24 1.09 1.09 -0.01
C11–H25 1.09 1.09 0.01
C11–H26 1.10 1.10 -0.02
C11–H27 1.08 1.08 0.01
C12–H28 1.19 1.09 -2.37
C12–H29 1.07 1.09 0.94
C12–H30 1.06 1.09 1.03